Reaction thermochemistry (computed, gas phase, 298.15 K, ±0.8 kcal/mol):

reaction: type; ΔH (kcal/mol)
- C[Si](C)(C)c1nc(N)nnc1OB(O)O + chlorine (ClCl) -> C[Si](C)(CCl)c1nc(N)nnc1OB(O)O + hydrogen chloride (Cl): chlorination of a saturated carbon; -22.6
- C[Si](C)(C)c1ncc(C#N)c(NO)n1 + nitric acid (O[N+](=O)[O-]) -> C[Si](C)(C)c1nc(NO)c(C#N)c([N+](=O)[O-])n1 + water (O): nitration of the aromatic ring with nitric acid; -22.5
- C[Si](C)(C)c1ncc(C#N)c(NO)n1 + water (O) -> C[Si](C)(C)c1ncc(C(N)=O)c(NO)n1: addition of water to the C≡N bond; -21.8
- C[Si](C)(C)c1ncc(C#N)c(NO)n1 + chlorine (ClCl) -> C[Si](C)(C)c1nc(Cl)c(C#N)c(NO)n1 + hydrogen chloride (Cl): chlorination of the aromatic ring; -29.7
- C[Si](C)(C)c1ncc(C#N)c(NO)n1 + chlorine (ClCl) -> C[Si](C)(CCl)c1ncc(C#N)c(NO)n1 + hydrogen chloride (Cl): chlorination of a saturated carbon; -25.1
- C[Si](C)(C)c1ncc(C#N)c(NO)n1 + methane (C) -> hydrogen cyanide (C#N) + Cc1cnc([Si](C)(C)C)nc1NO: exchange of groups with methane; 6.4